## Bonds broken and formed (calculated, isolated molecules, 298.15 K, bond dissociation enthalpies in kcal/mol, from a machine-learned potential, ±0.4 kcal/mol)

CC(O)CCCl + hydrogen ([H][H]) → 2-propanol (CC(C)O) + chloromethane (CCl): ΔH -7.2 kcal/mol
  broken: C-C in CC(O)CCCl 90.0, H-H in hydrogen ([H][H]) 104.1
  formed: C-H in 2-propanol (CC(C)O) 102.2, C-H in chloromethane (CCl) 99.1

CC(O)CCF + hydrogen fluoride (F) → CC(F)CCF + water (O): ΔH -1.5 kcal/mol
  broken: C-O in CC(O)CCF 96.3, F-H in hydrogen fluoride (F) 136.3
  formed: C-F in CC(F)CCF 115.5, O-H in water (O) 118.6

CC(O)CCN(C)C + methane (C) → methanol (CO) + CCCCN(C)C: ΔH 13.7 kcal/mol
  broken: O-C in CC(O)CCN(C)C 99.3, C-H in methane (C) 104.7
  formed: O-C in methanol (CO) 91.8, C-H in CCCCN(C)C 98.5

CC(O)CCS + methane (C) → COC(C)CCS + hydrogen ([H][H]): ΔH 22.8 kcal/mol
  broken: O-H in CC(O)CCS 105.7, C-H in methane (C) 104.7
  formed: O-C in COC(C)CCS 83.5, H-H in hydrogen ([H][H]) 104.1